**Isomers of C7H12O2 (calculated, gas phase, 298.15 K, ±0.19 kcal/mol)**

isomer: enthalpy above the lowest of these (kcal/mol)
CO[C@H]1C[C@H]1CC(C)=O: 0.2
CO[C@H]1C[C@@H]1CC(C)=O: 0.0